## Calculated tautomers (isolated molecules, 298.15 K, machine-learned potential, ±4 kJ/mol)

tautomer A: tautomer B, ΔH (A to B) (kJ/mol), ΔG (A to B) (kJ/mol)
- N=C1C=CC(=CNOC(=O)CCCO)C=C1: Nc1ccc(C=NOC(=O)CCCO)cc1, -118.3, -117.8
- N=C1C=CC(=CNOC(O)=CCCO)C=C1: Nc1ccc(C=NOC(=O)CCCO)cc1, -214.7, -215.2
- Nc1ccc(C=NOC(O)=CCCO)cc1: Nc1ccc(C=NOC(=O)CCCO)cc1, -95.6, -91.4
- CC1CC1NC(O)=Nc1ccnc2ccc(C(=N)O)c(N(C)C)c12: CC1CC1NC(=O)Nc1ccnc2ccc(C(N)=O)c(N(C)C)c12, -123.3, -124.0
- CC1CC1NC(=O)Nc1ccnc2ccc(C(=N)O)c(N(C)C)c12: CC1CC1NC(=O)Nc1ccnc2ccc(C(N)=O)c(N(C)C)c12, -69.6, -68.6
- CC1CC1NC(=O)N=c1cc[nH]c2ccc(C(N)=O)c(N(C)C)c12: CC1CC1NC(=O)Nc1ccnc2ccc(C(N)=O)c(N(C)C)c12, -49.8, -47.9
- CC1CC1NC(O)=Nc1ccnc2ccc(C(N)=O)c(N(C)C)c12: CC1CC1NC(=O)Nc1ccnc2ccc(C(N)=O)c(N(C)C)c12, -70.0, -68.4